Reaction enthalpies from bond strengths (computed, isolated molecules, 298.15 K, bond dissociation enthalpies in kJ/mol, ±2 kJ/mol):

CS(=O)C(=S)C[N+](=O)[O-] + Cl → CS(=O)C(=S)C(Cl)[N+](=O)[O-] + [H][H]; broken C-H in CS(=O)C(=S)C[N+](=O)[O-] 357.0, Cl-H in Cl 431.1; formed C-Cl in CS(=O)C(=S)C(Cl)[N+](=O)[O-] 257.5, H-H in [H][H] 435.4; ΔH 788.1 - 692.9 = 95.2 kJ/mol

CCC=CBr + BrBr → Br + CC(Br)C=CBr; broken H-C in CCC=CBr 348.9, Br-Br in BrBr 192.5; formed H-Br in Br 364.7, C-Br in CC(Br)C=CBr 228.5; ΔH 541.4 - 593.2 = -51.8 kJ/mol

CC(C)(C)CCC(Cl)Cl + N → CC(C)(C)CCC(N)Cl + Cl; broken C-Cl in CC(C)(C)CCC(Cl)Cl 335.1, N-H in N 448.6; formed C-N in CC(C)(C)CCC(N)Cl 374.3, Cl-H in Cl 431.1; ΔH 783.7 - 805.4 = -21.7 kJ/mol

CP(C)COCOCC(F)(F)F + [H][H] → OCOCC(F)(F)F + CP(C)C; broken O-C in CP(C)COCOCC(F)(F)F 330.2, H-H in [H][H] 435.4; formed O-H in OCOCC(F)(F)F 440.3, C-H in CP(C)C 407.7; ΔH 765.6 - 848.0 = -82.4 kJ/mol

CC(=O)NCC(=O)CN + CCl → CCN + CC(=O)NCC(=O)Cl; broken C-C in CC(=O)NCC(=O)CN 332.8, C-Cl in CCl 349.7; formed C-C in CCN 345.1, C-Cl in CC(=O)NCC(=O)Cl 354.0; ΔH 682.5 - 699.1 = -16.6 kJ/mol